## Proton affinities, calculated (gas phase, 298.15 K, machine-learned potential, ±2 kJ/mol)

### C=C(C=CCN)CC

ion formed: atom | proton affinity (kJ/mol)
C=C(C=CC[NH3+])CC: N | 925

### C=C(C=CCO)c1ccccc1

C=C(C=CC[OH2+])c1ccccc1: O | 836

### C=C(C=CCc1ccccc1)C(N)=O

C=C(C=CCc1ccccc1)C(N)=[OH+]: O | 908

### C=C(C=CCc1ccccc1)Oc1ccccc1

C=C(C=CCc1ccccc1)[OH+]c1ccccc1: O | 827

### C=C(C=CCl)c1ccc(N)cc1

C=C(C=CCl)c1ccc([NH3+])cc1: N | 876

### C=C(C=CF)CC#N

C=C(C=CF)CC#[NH+]: N | 805

### C=C(C=CF)CN

C=C(C=CF)C[NH3+]: N | 930

### C=C(C=CNC(C)=O)N(C)C

C=C(C=CNC(C)=O)[NH+](C)C: N | 934
C=C(C=CNC(C)=[OH+])N(C)C: O | 919